Reaction energies, calculated (gas phase, 298.15 K, ±0.6 kcal/mol)

reaction                                                                           type                                                ΔH (kcal/mol)
NC(CF)CC(F)(F)F + ClCl (chlorine) -> NC(CF)C(Cl)C(F)(F)F + Cl (hydrogen chloride)  chlorination of a saturated carbon                  -24.2
NC(CF)CC(F)(F)F + C (methane) -> CC(F)(F)F + CC(N)CF                               exchange of groups with methane                     -0.1
O=CCC=Cc1ccco1 + C#N (hydrogen cyanide) -> N#CC(O)CC=Cc1ccco1                      addition of hydrogen cyanide to the carbonyl group  -15.1
O=CCC=Cc1ccco1 + O (water) -> OC(O)CC=Cc1ccco1                                     hydration of the carbonyl group                     -9.1